**Conformers of CO[C@H]1CCOC[C@H]2C[C@H](NC(=O)c3ccccc3)CCC[C@@H]21 (computed, gas phase, atoms numbered as in the SMILES, hydrogens last, ±0.4 kJ/mol)**

conformer,shape,energy above the lowest (kJ/mol)
1,C1-O2-C3-C4 83°; C9-C10-N11-C12 77°; C10-N11-C12-O13 -1°; N11-C12-C14-C15 -155°,0.00
2,C1-O2-C3-C4 83°; C9-C10-N11-C12 154°; C10-N11-C12-O13 2°; N11-C12-C14-C15 -26°,0.15
3,C1-O2-C3-C4 84°; C9-C10-N11-C12 161°; C10-N11-C12-O13 -6°; N11-C12-C14-C15 24°,1.26
4,C1-O2-C3-C4 83°; C9-C10-N11-C12 155°; C10-N11-C12-O13 -6°; N11-C12-C14-C15 22°,1.30
5,C1-O2-C3-C4 81°; C9-C10-N11-C12 78°; C10-N11-C12-O13 -2°; N11-C12-C14-C15 -157°,4.83